**Isomers of C11H19NO3S, calculated (gas phase, 298.15 K, from a machine-learned potential, ±0.3 kcal/mol)**

| isomer | relative enthalpy (kcal/mol) |
| --- | --- |
| COC(=O)[C@]1(N(C)C)CCS[C@H]2[C@@H]1C[C@H]2O | 0.1 |
| COC(=O)[C@]1(N(C)C)CCS[C@H]2[C@@H](O)C[C@H]21 | 0.0 |
| COC(=O)[C@]1(N(C)C)CCS[C@H]2[C@H](O)C[C@H]21 | 2.5 |
| COC(=O)[C@]1(N(C)C)CCS[C@H]2[C@@H](O)C[C@@H]21 | 6.5 |